**Dissociation curves, calculated (gas phase, molecules kept rigid in the shapes that they have in contact, zero with the same shapes far apart, from a machine-learned potential, ±0.1 kcal/mol)**

C=CNC(N)=O and pyridine, c1ccncc1, H···N:

distance (Å),interaction energy (kcal/mol)
1.72,-6.3
1.92,-9.6
2.12,-10.4
2.32,-10.0
2.52,-9.0
2.82,-7.4
3.12,-5.8
3.62,-3.9
4.12,-2.6
5.12,-1.3
6.12,-0.7
8.12,-0.3

[SiH3]C1CCCC1 and pyridine, c1ccncc1, Si···C:

distance (Å),interaction energy (kcal/mol)
3.60,-2.4
3.80,-4.0
4.00,-4.4
4.20,-4.1
4.40,-3.7
4.70,-2.8
5.00,-2.1
5.50,-1.3
6.00,-0.8
7.00,-0.4
8.00,-0.2
10.00,-0.1

FC=C=CCF and methylamine, CN, C···N:

distance (Å),interaction energy (kcal/mol)
2.90,-2.0
3.10,-3.9
3.30,-4.4
3.50,-4.1
3.70,-3.6
4.00,-2.8
4.30,-2.1
4.80,-1.3
5.30,-0.8
6.30,-0.3
7.30,-0.2
9.30,-0.1

C=C/C=C/[SiH3] and fluorobenzene, Fc1ccccc1, Si···F:

distance (Å),interaction energy (kcal/mol)
3.05,-1.9
3.25,-3.3
3.45,-3.7
3.65,-3.5
3.85,-3.1
4.15,-2.4
4.45,-1.8
4.95,-1.0
5.45,-0.6
6.45,-0.2
7.45,-0.1
9.45,0.0

NC[C@@H](O)N=O and c1cnc[nH]1, N···H:

distance (Å),interaction energy (kcal/mol)
1.70,-4.8
1.90,-8.0
2.10,-8.7
2.30,-8.3
2.50,-7.5
2.80,-6.1
3.10,-4.9
3.60,-3.3
4.10,-2.2
5.10,-1.1
6.10,-0.6
8.10,-0.3

NC/C=C/CBr and ethanol, CCO, N···H:

distance (Å),interaction energy (kcal/mol)
1.54,-2.5
1.74,-6.6
1.94,-7.5
2.14,-7.0
2.34,-6.0
2.64,-4.6
2.94,-3.3
3.44,-2.0
3.94,-1.2
4.94,-0.5
5.94,-0.2
7.94,-0.1